Vibrations, calculated (gas phase, harmonic)

**N#C[C@@]1(N)C[C@]1(S)CN, C5H9N3S**

Vibrational wavenumbers, cm⁻¹: 76, 103, 130, 175, 217, 227, 273, 301, 316, 343, 367, 440, 496, 551, 576, 638, 719, 837, 848, 885, 894, 940, 962, 1049, 1076, 1082, 1086, 1170, 1230, 1272, 1299, 1329, 1366, 1438, 1475, 1503, 1652, 1656, 2277, 2690, 3005, 3116, 3151, 3252, 3498, 3505, 3584, 3598
Zero-point energy: 3.885 eV
Entropy at 298.15 K (vibrations below 60 cm^-1 counted as 60): 410.0 J/(mol K)
Rotational constants (GHz): 1.705, 1.289, 0.981

**N#C[C@@]1(N)CCC[C@H]1OC(=O)C=O, C8H10N2O3**

Vibrational wavenumbers, cm⁻¹: 39, 41, 61, 108, 114, 144, 152, 205, 257, 268, 306, 359, 379, 445, 508, 523, 553, 586, 619, 691, 710, 756, 826, 860, 884, 916, 943, 969, 1010, 1029, 1052, 1055, 1083, 1126, 1152, 1230, 1246, 1277, 1294, 1319, 1322, 1355, 1355, 1371, 1376, 1392, 1480, 1491, 1514, 1665, 1782, 1798, 2278, 3007, 3071, 3084, 3092, 3117, 3126, 3132, 3147, 3502, 3588
Zero-point energy: 4.906 eV
Entropy at 298.15 K (vibrations below 60 cm^-1 counted as 60): 471.6 J/(mol K)
Rotational constants (GHz): 1.218, 0.635, 0.549

**N#C[C@@]1(/N=C/c2ccno2)CNCC[C@H]1CCO, C12H16N4O2**

Vibrational wavenumbers, cm⁻¹: 27, 38, 55, 69, 78, 106, 111, 123, 146, 154, 205, 234, 264, 275, 288, 318, 350, 360, 400, 427, 458, 484, 522, 574, 638, 643, 671, 680, 697, 785, 785, 820, 821, 863, 880, 916, 929, 946, 953, 981, 995, 1002, 1023, 1034, 1041, 1047, 1071, 1098, 1112, 1128, 1130, 1163, 1188, 1214, 1222, 1233, 1250, 1288, 1308, 1314, 1339, 1347, 1360, 1369, 1375, 1390, 1398, 1408, 1411, 1431, 1484, 1488, 1497, 1498, 1500, 1507, 1524, 1635, 1696, 2272, 3015, 3020, 3027, 3028, 3032, 3050, 3074, 3080, 3086, 3099, 3102, 3110, 3256, 3293, 3518, 3845
Zero-point energy: 7.594 eV
Entropy at 298.15 K (vibrations below 60 cm^-1 counted as 60): 561.3 J/(mol K)
Rotational constants (GHz): 0.564, 0.246, 0.201

**N#C[C@@]1(NB(O)O)CCCC[C@H]1CNO, C8H16BN3O3**

Vibrational wavenumbers, cm⁻¹: 42, 60, 71, 82, 112, 128, 147, 175, 212, 213, 258, 278, 287, 327, 335, 340, 384, 421, 432, 441, 458, 491, 503, 528, 568, 615, 650, 691, 716, 812, 825, 860, 871, 888, 904, 956, 974, 985, 993, 1024, 1052, 1065, 1082, 1115, 1122, 1140, 1174, 1190, 1214, 1252, 1281, 1298, 1310, 1320, 1345, 1352, 1371, 1372, 1391, 1394, 1402, 1410, 1442, 1475, 1487, 1492, 1496, 1503, 1509, 1549, 2284, 3018, 3021, 3026, 3042, 3045, 3054, 3081, 3084, 3089, 3094, 3125, 3486, 3624, 3843, 3910, 3915
Zero-point energy: 7.092 eV
Entropy at 298.15 K (vibrations below 60 cm^-1 counted as 60): 524.7 J/(mol K)
Rotational constants (GHz): 0.676, 0.513, 0.376

**N#C[C@@]1(NC(=O)c2ccccc2)CCC[C@@H]2CCCC[C@@H]2CC1, C20H26N2O**

Vibrational wavenumbers, cm⁻¹: 24, 33, 38, 77, 89, 99, 117, 141, 149, 174, 176, 191, 240, 259, 269, 271, 306, 320, 340, 362, 373, 375, 406, 410, 434, 451, 456, 483, 490, 515, 550, 580, 604, 625, 645, 660, 693, 701, 720, 734, 811, 816, 823, 832, 854, 860, 863, 893, 906, 926, 947, 952, 958, 986, 996, 1007, 1013, 1018, 1027, 1047, 1056, 1059, 1074, 1077, 1094, 1103, 1108, 1119, 1134, 1147, 1164, 1175, 1176, 1183, 1202, 1211, 1230, 1255, 1265, 1282, 1294, 1297, 1307, 1328, 1328, 1333, 1338, 1353, 1364, 1366, 1374, 1378, 1384, 1390, 1392, 1399, 1404, 1422, 1433, 1481, 1482, 1488, 1491, 1494, 1496, 1500, 1504, 1510, 1521, 1526, 1550, 1629, 1652, 1729, 2286, 2974, 3013, 3018, 3020, 3025, 3032, 3034, 3038, 3047, 3057, 3060, 3065, 3068, 3072, 3074, 3076, 3080, 3084, 3108, 3151, 3177, 3187, 3198, 3208, 3214, 3644
Zero-point energy: 11.665 eV
Entropy at 298.15 K (vibrations below 60 cm^-1 counted as 60): 611.8 J/(mol K)
Rotational constants (GHz): 0.652, 0.116, 0.112

**N#C[C@@]1(NC(=O)c2ccccc2)CCC[C@@H]2CCCC[C@H]2CC1, C20H26N2O**

Vibrational wavenumbers, cm⁻¹: 20, 31, 39, 66, 74, 91, 112, 128, 150, 162, 178, 204, 237, 263, 276, 291, 304, 326, 343, 356, 365, 404, 410, 427, 434, 452, 461, 479, 495, 504, 537, 556, 579, 614, 625, 674, 702, 722, 742, 759, 779, 811, 823, 862, 864, 865, 881, 889, 900, 923, 948, 951, 967, 987, 996, 1008, 1012, 1014, 1019, 1048, 1065, 1069, 1081, 1092, 1098, 1102, 1110, 1129, 1137, 1153, 1158, 1167, 1175, 1196, 1198, 1204, 1234, 1254, 1264, 1284, 1292, 1299, 1306, 1314, 1325, 1331, 1338, 1351, 1352, 1369, 1377, 1378, 1386, 1390, 1394, 1396, 1405, 1410, 1416, 1481, 1482, 1485, 1487, 1490, 1492, 1495, 1506, 1511, 1519, 1531, 1542, 1630, 1652, 1744, 2282, 2968, 2989, 3004, 3007, 3018, 3022, 3029, 3035, 3039, 3047, 3060, 3062, 3064, 3074, 3074, 3077, 3079, 3085, 3111, 3126, 3177, 3188, 3198, 3207, 3214, 3625
Zero-point energy: 11.657 eV
Entropy at 298.15 K (vibrations below 60 cm^-1 counted as 60): 615.5 J/(mol K)
Rotational constants (GHz): 0.607, 0.117, 0.109